## Reaction thermochemistry, calculated (isolated molecules, 298.15 K, ±0.7 kcal/mol)

| reaction | type | reaction enthalpy (kcal/mol) |
| --- | --- | --- |
| CCc1ccc(N(C)C)[nH]1 + nitric acid (O[N+](=O)[O-]) ⇌ CCc1cc([N+](=O)[O-])c(N(C)C)[nH]1 + water (O) | nitration of the aromatic ring with nitric acid | -31.9 |
| CCc1ccc(N(C)C)[nH]1 + chlorine (ClCl) ⇌ CCc1cc(Cl)c(N(C)C)[nH]1 + hydrogen chloride (Cl) | chlorination of the aromatic ring | -27.7 |
| CCc1ccc(N(C)C)[nH]1 + nitric acid (O[N+](=O)[O-]) ⇌ CCc1[nH]c(N(C)C)cc1[N+](=O)[O-] + water (O) | nitration of the aromatic ring with nitric acid | -33.8 |
| CCc1ccc(N(C)C)[nH]1 + chlorine (ClCl) ⇌ CCc1[nH]c(N(C)C)cc1Cl + hydrogen chloride (Cl) | chlorination of the aromatic ring | -28.7 |
| CCc1ccc(N(C)C)[nH]1 + methane (C) ⇌ ethane (CC) + Cc1ccc(N(C)C)[nH]1 | exchange of groups with methane | 2.4 |
| CCc1ccc(N(C)C)[nH]1 + chlorine (ClCl) ⇌ CN(C)c1ccc(CCCl)[nH]1 + hydrogen chloride (Cl) | chlorination of a saturated carbon | -30.0 |
| CCc1ccc(N(C)C)[nH]1 + chlorine (ClCl) ⇌ CC(Cl)c1ccc(N(C)C)[nH]1 + hydrogen chloride (Cl) | chlorination of a saturated carbon | -31.7 |
| CCc1ccc(OC(C)=O)[nH]1 + chlorine (ClCl) ⇌ CC(=O)Oc1ccc(C(C)Cl)[nH]1 + hydrogen chloride (Cl) | chlorination of a saturated carbon | -30.8 |
| CCc1ccc(OC(C)=O)[nH]1 + nitric acid (O[N+](=O)[O-]) ⇌ CCc1[nH]c(OC(C)=O)cc1[N+](=O)[O-] + water (O) | nitration of the aromatic ring with nitric acid | -32.3 |
| CCc1ccc(OC(C)=O)[nH]1 + chlorine (ClCl) ⇌ CCc1cc(Cl)c(OC(C)=O)[nH]1 + hydrogen chloride (Cl) | chlorination of the aromatic ring | -26.6 |
| CCc1ccc(OC(C)=O)[nH]1 + water (O) ⇌ acetic acid (CC(=O)O) + CCc1ccc(O)[nH]1 | hydrolysis of the C(=O)-O bond | 0.2 |
| CCc1ccc(OC(C)=O)[nH]1 + chlorine (ClCl) ⇌ CC(=O)Oc1ccc(CCCl)[nH]1 + hydrogen chloride (Cl) | chlorination of a saturated carbon | -29.2 |
| CCc1ccc(OC(C)=O)[nH]1 + methane (C) ⇌ ethane (CC) + CC(=O)Oc1ccc(C)[nH]1 | exchange of groups with methane | 2.4 |
| CCc1ccc(OC(C)=O)[nH]1 + chlorine (ClCl) ⇌ CCc1[nH]c(OC(C)=O)cc1Cl + hydrogen chloride (Cl) | chlorination of the aromatic ring | -28.1 |
| CCc1ccc(OC(C)=O)[nH]1 + nitric acid (O[N+](=O)[O-]) ⇌ CCc1cc([N+](=O)[O-])c(OC(C)=O)[nH]1 + water (O) | nitration of the aromatic ring with nitric acid | -29.8 |
| CCc1ccc(OC)[nH]1 + nitric acid (O[N+](=O)[O-]) ⇌ CCc1[nH]c(OC)cc1[N+](=O)[O-] + water (O) | nitration of the aromatic ring with nitric acid | -33.4 |
| CCc1ccc(OC)[nH]1 + chlorine (ClCl) ⇌ COc1ccc(CCCl)[nH]1 + hydrogen chloride (Cl) | chlorination of a saturated carbon | -29.8 |
| CCc1ccc(OC)[nH]1 + chlorine (ClCl) ⇌ CCc1ccc(OCCl)[nH]1 + hydrogen chloride (Cl) | chlorination of a saturated carbon | -29.8 |
| CCc1ccc(OC)[nH]1 + nitric acid (O[N+](=O)[O-]) ⇌ CCc1cc([N+](=O)[O-])c(OC)[nH]1 + water (O) | nitration of the aromatic ring with nitric acid | -29.6 |
| CCc1ccc(OC)[nH]1 + chlorine (ClCl) ⇌ CCc1cc(Cl)c(OC)[nH]1 + hydrogen chloride (Cl) | chlorination of the aromatic ring | -24.7 |
| CCc1ccc(OC)[nH]1 + chlorine (ClCl) ⇌ CCc1[nH]c(OC)cc1Cl + hydrogen chloride (Cl) | chlorination of the aromatic ring | -28.5 |
| CCc1ccc(OC)[nH]1 + methane (C) ⇌ ethane (CC) + COc1ccc(C)[nH]1 | exchange of groups with methane | 2.4 |
| CN(C)c1ccc(Br)[nH]1 + hydrogen chloride (Cl) ⇌ CN(C)c1ccc(Cl)[nH]1 + hydrogen bromide (Br) | exchange of bromine for chlorine | 1.2 |
| CN(C)c1ccc(Br)[nH]1 + nitric acid (O[N+](=O)[O-]) ⇌ CN(C)c1[nH]c(Br)cc1[N+](=O)[O-] + water (O) | nitration of the aromatic ring with nitric acid | -29.7 |
| CN(C)c1ccc(Br)[nH]1 + chlorine (ClCl) ⇌ CN(C)c1cc(Cl)c(Br)[nH]1 + hydrogen chloride (Cl) | chlorination of the aromatic ring | -26.9 |
| CN(C)c1ccc(Br)[nH]1 + nitric acid (O[N+](=O)[O-]) ⇌ CN(C)c1cc([N+](=O)[O-])c(Br)[nH]1 + water (O) | nitration of the aromatic ring with nitric acid | -28.7 |
| CN(C)c1ccc(Br)[nH]1 + chlorine (ClCl) ⇌ CN(CCl)c1ccc(Br)[nH]1 + hydrogen chloride (Cl) | chlorination of a saturated carbon | -34.0 |
| CN(C)c1ccc(Br)[nH]1 + chlorine (ClCl) ⇌ CN(C)c1[nH]c(Br)cc1Cl + hydrogen chloride (Cl) | chlorination of the aromatic ring | -26.8 |